**Heats of reaction (computed, isolated molecules, 298.15 K, from a machine-learned potential, ±0.7 kcal/mol)**

reaction,heat of reaction (kcal/mol),Gibbs energy of reaction (kcal/mol)
CC(Cl)c1ccc(O)cn1 -> C=Cc1ccc(O)cn1 + Cl,13.6,3.0
C=Cc1cnc(O)c([N+](=O)[O-])c1 + O -> C=Cc1ccc(O)nc1 + O[N+](=O)[O-],27.1,25.4
C=Cc1ncc(OC(C)=O)cc1[N+](=O)[O-] + O -> C=Cc1ccc(OC(C)=O)cn1 + O[N+](=O)[O-],24.2,22.8